**Calculated vibrations of CNC(=O)[C@H](N)C#N, C4H7N3O (gas phase, harmonic)**

Harmonic vibrations (cm^-1): 10, 51, 129, 154, 236, 246, 264, 335, 434, 472, 555, 597, 630, 793, 858, 890, 984, 1099, 1136, 1159, 1189, 1205, 1262, 1309, 1398, 1456, 1497, 1519, 1576, 1671, 1768, 2291, 3051, 3076, 3127, 3161, 3513, 3600, 3620
Zero-point energy: 312.9 kJ/mol
Entropy at 298.15 K (vibrations below 60 cm^-1 counted as 60): 391.0 J/(mol K)
Rotational constants (GHz): 3.876, 1.371, 1.082